## Geometry (calculated, gas phase, Å, at the energy minimum)

17
C5H8BrNO2
C 0.50 -0.81 0.76
H 1.58 -0.97 0.81
C 0.24 -0.38 -1.60
C -0.09 -1.42 -0.50
C 0.24 0.68 0.60
O -2.58 1.74 2.10
H -0.64 -0.21 -2.23
H -1.17 -1.52 -0.37
C 0.65 0.91 -0.85
O -1.16 0.96 0.70
H 0.78 1.30 1.32
Br -0.20 -1.56 2.40
H 1.73 1.04 -0.89
H 0.19 1.81 -1.25
H 0.32 -2.41 -0.71
H 1.04 -0.73 -2.25
N -1.44 1.56 1.97

Structure: O=NO[C@@H]1CCC[C@@H]1Br